Geometry, calculated (gas phase, Å, at the energy minimum):

21
C7H10O4
H -0.001 1.117 0.978
H 4.340 -1.399 1.505
H 0.967 -0.669 -1.357
O -3.234 1.584 -2.027
H -2.368 1.479 0.996
H -1.401 -0.319 -1.330
H 1.787 0.804 -0.896
C -2.568 0.806 0.163
C 2.010 -0.752 0.495
C -1.303 0.281 -0.433
H -3.182 -0.005 0.565
H 4.674 -2.516 0.152
O 1.822 -0.779 1.683
C 3.905 -2.083 0.781
C -3.426 1.528 -0.842
C -0.099 0.518 0.081
O 3.034 -1.376 -0.109
C 1.166 -0.010 -0.512
H -4.993 2.536 -0.953
H 3.357 -2.859 1.309
O -4.487 2.114 -0.248
SMILES: COC(=O)C/C=C/CC(=O)O

33
C14H12N2O4S
C 1.981 0.456 1.197
C -0.427 -1.566 -0.800
H 2.935 0.569 3.690
H 1.292 0.738 4.349
C -3.330 -0.300 -0.645
C 0.164 -1.513 -2.081
H 1.987 2.040 3.357
N -3.101 0.054 0.575
C 3.726 1.227 -0.281
C 1.352 -0.210 0.102
H 1.780 -0.753 -3.236
S -3.010 -1.904 -1.327
H 3.626 1.668 1.828
H 3.601 0.649 -2.332
C 1.933 0.960 3.503
O 1.341 0.325 2.386
N -1.615 -2.337 -0.608
C 0.144 -0.924 0.270
C -4.016 1.716 -0.596
H 4.641 1.787 -0.409
H -4.444 2.603 -1.020
H -1.789 -2.601 0.353
O -2.785 -1.712 -2.714
C -3.544 1.369 0.622
H -0.307 -2.031 -2.902
H -3.485 1.958 1.519
C 1.320 -0.801 -2.258
C 3.152 0.598 -1.350
C 3.144 1.161 1.007
C 1.949 -0.134 -1.179
O -4.007 -2.785 -0.831
O -3.880 0.643 -1.429
H -0.328 -0.950 1.241
SMILES: COc1cccc2ccc(NS(=O)(=O)c3ncco3)cc12

32
C11H17F3O
H -0.929 -0.981 -2.598
C -0.378 -0.041 -2.542
H 1.763 -0.150 0.811
F 2.999 -1.482 -2.142
C -0.259 1.479 1.888
C 0.167 -1.381 1.552
O 0.725 -1.107 -0.693
C -1.207 1.006 -1.802
H -2.187 1.058 -2.279
C -0.881 0.476 2.849
C 0.945 -0.355 -1.859
H -1.880 0.195 2.502
H 0.532 1.651 -0.067
C -1.385 0.759 -0.303
H 1.519 0.554 -1.653
H -0.860 2.387 1.827
C -0.071 0.915 0.474
F 1.275 -2.355 -3.092
C -0.005 -0.766 2.934
F 2.137 -0.541 -3.877
H 0.718 1.774 2.283
H -0.801 -1.729 1.184
H -1.003 0.930 3.834
H -2.106 1.485 0.079
H -1.818 -0.230 -0.140
H 0.972 -0.489 3.342
C 0.726 -0.393 0.542
H -0.746 1.989 -1.935
H -0.435 -1.502 3.614
C 1.843 -1.200 -2.746
H 0.824 -2.250 1.580
H -0.196 0.296 -3.563
SMILES: FC(F)(F)[C@H]1CCC[C@H]2CCCC[C@H]2O1

32
C11H17F3O
C -1.353 -0.967 1.181
H 1.613 -2.564 -0.836
H 0.575 -0.316 1.826
H 1.111 2.966 -0.228
H -0.005 -0.729 -1.118
O -0.299 1.226 0.932
H 1.735 -2.204 0.878
C -0.180 -3.013 0.287
H -1.888 -0.541 2.030
H -0.787 -3.047 -0.622
H -1.931 -3.016 1.557
H -2.001 -0.870 0.304
H 2.626 -0.447 -1.136
H 0.275 3.068 -1.776
C 0.583 2.384 -0.984
F -2.097 3.457 -1.127
H -0.454 -2.518 2.360
C -0.072 -0.183 0.953
F -2.759 2.344 0.595
C 1.877 0.171 -0.634
C -1.016 -2.437 1.425
C 0.683 -0.710 -0.263
H 2.345 0.561 0.274
H 2.414 1.811 -1.920
C -0.647 1.798 -0.304
H 0.107 -4.041 0.513
H 1.029 0.890 -2.461
H -1.161 1.085 -0.956
C 1.504 1.318 -1.573
F -1.205 3.821 0.803
C 1.061 -2.165 0.017
C -1.682 2.866 0.005
SMILES: FC(F)(F)[C@H]1CCC[C@H]2CCCC[C@@H]2O1